Computed tautomeric equilibria (gas phase, 298.15 K, ±0.6 kcal/mol)

tautomer A	tautomer B	ΔH (A to B) (kcal/mol)	ΔG (A to B) (kcal/mol)
CC(=O)NC1CCCC(C(C)C)N1	C=C(O)NC1CCCC(C(C)C)N1	25.7	26.5
CC(=O)NC1CCCC(C(C)C)N1	CC(O)=NC1CCCC(C(C)C)N1	10.3	11.6